Calculated positions (Å), displacements from the relaxed shape (Å), forces (eV/Å, ±0.009) and work on the way back, half of force times distance (eV), distorted molecules. Atoms in the order of the SMILES, hydrogens last

## COCC/N=C/OC(F)(F)F

atom x y z dx dy dz Fx Fy Fz work
C1 -2.330 -1.780 -0.333 -0.029 -0.023 0.014 3.233 2.310 -2.836 0.093
O2 -1.606 -0.462 -0.211 0.056 0.046 0.001 -0.906 -1.574 0.468 0.061
C3 -1.245 -0.226 1.157 0.026 0.034 0.039 -1.806 0.145 -0.247 0.026
C4 -0.442 1.054 1.150 0.032 0.030 0.017 -0.835 0.178 1.356 -0.001
N5 0.800 0.815 0.464 -0.002 -0.002 -0.007 -0.630 -0.604 3.830 0.012
C6 0.845 1.277 -0.640 -0.044 0.031 0.060 2.620 0.042 -4.323 0.187
O7 1.953 1.092 -1.485 -0.050 0.000 0.004 1.165 0.182 0.649 0.028
C8 3.092 0.494 -0.952 0.018 0.089 0.050 -3.502 -3.919 -4.832 0.327
F9 3.936 0.381 -2.042 -0.045 -0.017 -0.076 -0.241 1.059 2.246 0.089
F10 3.492 1.021 0.094 -0.114 0.037 0.031 2.269 1.661 2.034 0.067
F11 2.774 -0.823 -0.687 -0.005 0.026 0.014 0.602 0.945 0.166 -0.012
H12 -1.646 -2.570 -0.086 -0.009 0.001 -0.042 0.092 -0.415 0.588 0.013
H13 -3.171 -1.683 0.231 0.041 0.121 -0.025 -2.350 -0.306 1.515 0.086
H14 -2.528 -1.875 -1.426 0.031 0.002 -0.031 -0.170 0.156 0.938 0.017
H15 -2.176 -0.162 1.839 -0.025 -0.001 0.075 1.195 0.168 -1.037 0.054
H16 -0.681 -1.071 1.502 -0.027 0.014 0.008 0.617 -0.348 0.366 0.009
H17 -0.287 1.390 2.192 -0.007 0.078 0.028 0.360 -0.405 -0.384 0.022
H18 -1.046 1.868 0.725 0.022 0.058 0.069 0.079 -0.278 -0.349 0.019
H19 0.203 1.744 -1.320 0.070 -0.040 -0.055 -1.794 1.002 -0.145 0.079

Sum of the work: 1.176 eV. Energy above the relaxed shape: 1.188 eV

## C=CCC[C@@H](C#N)C#CC

atom x y z dx dy dz Fx Fy Fz work
C1 2.876 1.298 -1.338 -0.014 0.005 0.014 0.350 0.026 -0.092 0.003
C2 1.921 0.543 -1.852 -0.005 0.022 -0.001 -0.183 -1.127 -0.229 0.012
C3 0.488 0.980 -1.918 0.003 0.057 0.018 -0.403 -3.601 -1.740 0.119
C4 -0.425 0.023 -1.059 -0.012 -0.037 -0.009 0.812 1.477 0.233 0.033
C5 -0.056 0.153 0.453 0.004 -0.023 0.009 0.256 -0.283 -0.455 -0.002
C6 -0.173 1.539 0.890 -0.002 -0.037 0.007 -0.380 2.504 0.610 0.044
N7 -0.252 2.674 1.186 -0.006 -0.017 0.002 0.164 -2.047 -0.518 -0.016
C8 -0.877 -0.731 1.274 0.019 -0.034 0.005 0.236 0.245 -0.178 0.002
C9 -1.609 -1.440 1.909 -0.013 -0.010 -0.012 0.755 0.671 -0.471 0.005
C10 -2.424 -2.262 2.714 0.014 0.047 -0.011 -1.425 -2.160 0.738 0.065
H11 2.668 2.293 -1.001 -0.007 0.004 -0.016 -0.005 0.358 0.212 0.001
H12 3.882 0.935 -1.298 -0.032 -0.019 0.004 0.382 0.019 0.104 0.006
H13 2.195 -0.494 -2.196 0.022 -0.020 0.009 -0.516 1.117 0.284 0.016
H14 0.390 1.973 -1.620 0.010 0.000 0.037 -0.303 1.665 0.436 -0.007
H15 0.151 0.836 -2.999 0.013 0.009 -0.032 0.238 0.499 1.291 0.017
H16 -1.459 0.317 -1.219 -0.001 -0.021 -0.034 -0.130 -0.107 0.186 0.002
H17 -0.310 -1.020 -1.309 0.006 -0.028 0.012 0.127 -0.222 -0.315 -0.002
H18 1.020 -0.069 0.576 0.032 0.035 0.004 -0.422 -0.217 -0.130 0.011
H19 -2.607 -1.886 3.712 0.031 -0.026 0.016 -0.100 0.417 0.020 0.007
H20 -2.007 -3.263 2.880 -0.059 0.004 -0.007 0.386 0.244 -0.135 0.010
H21 -3.384 -2.515 2.237 0.006 -0.025 0.007 0.161 0.524 0.148 0.006

Sum of the work: 0.332 eV. Energy above the relaxed shape: 0.334 eV